## Bond lengths and angles of Cc1cccc(C2CC2)c1, calculated (gas phase, atoms numbered as in the SMILES, hydrogens last)

bond: length (Å)
- C1-C2: 1.503
- C2:C3: 1.393
- C3:C4: 1.391
- C4:C5: 1.388
- C5:C6: 1.397
- C6-C7: 1.483
- C7-C8: 1.508
- C8-C9: 1.497
- C6:C10: 1.394
- C10:C2: 1.394
- C9-C7: 1.508

angle: value (degrees)
- C1-C2-C3: 121.0
- C1-C2-C10: 120.4
- C3-C2-C10: 118.5
- C2-C3-C4: 120.3
- C3-C4-C5: 120.5
- C4-C5-C6: 120.3
- C5-C6-C7: 122.2
- C5-C6-C10: 118.4
- C7-C6-C10: 119.4
- C6-C7-C8: 120.7
- C6-C7-C9: 120.7
- C8-C7-C9: 59.5
- C7-C8-C9: 60.3
- C8-C9-C7: 60.2